Enthalpies of isomers, computed (isolated molecules, 298.15 K):

C13H10N2 (±1 kJ/mol):

isomer: enthalpy above the lowest of these (kJ/mol)
C=C(/C=C/c1ccc(C#N)cc1)CC#N: 0
C=C(/C=C\c1ccc(C#N)cc1)CC#N: 22

C16H30N5OP (±1.4 kJ/mol):

CP(C)C[C@@](C)(C/C=N\c1cn[nH]n1)[C@H]1CCCCCN1CO: 0
CP(C)C[C@@](C)(C/C=N/c1cn[nH]n1)[C@@H]1CCCCCN1CO: 2
CP(C)C[C@@](C)(C/C=N/c1cn[nH]n1)[C@H]1CCCCCN1CO: 4
CP(C)C[C@@](C)(C/C=N\c1cn[nH]n1)[C@@H]1CCCCCN1CO: 14

C9H6F2N2 (±2 kJ/mol):

FC(F)c1cccc2cncnc12: 0
FC(F)c1cccc2nccnc12: 14
Fc1ccc(-c2cc(F)[nH]n2)cc1: 83
FC(F)c1cccc2cnncc12: 98

C3H9NO2SSi (±0.8 kJ/mol):

CS(=O)(=O)/C=N/C[SiH3]: 0
CS(=O)(=O)/C=N\C[SiH3]: 14